**Reaction enthalpies from bond strengths, calculated (isolated molecules, 298.15 K, bond dissociation enthalpies in kJ/mol, ±2 kJ/mol)**

CS(=O)(=O)CC=CCCl + F (hydrogen fluoride) -> CS(=O)(=O)CC=CF + CCl (chloromethane)
Broken: C-C in CS(=O)(=O)CC=CCCl 418.2, F-H in F (hydrogen fluoride) 570.3
Formed: C-F in CS(=O)(=O)CC=CF 520.5, C-H in CCl (chloromethane) 414.8
ΔH = 988.5 - 935.3 = 53.2 kJ/mol

CS(=O)(=O)CC=CCP(=O)(O)O + Cl (hydrogen chloride) -> CS(=O)(=O)C(Cl)C=CCP(=O)(O)O + [H][H] (hydrogen)
Broken: C-H in CS(=O)(=O)CC=CCP(=O)(O)O 389.3, Cl-H in Cl (hydrogen chloride) 431.1
Formed: C-Cl in CS(=O)(=O)C(Cl)C=CCP(=O)(O)O 280.3, H-H in [H][H] (hydrogen) 435.4
ΔH = 820.4 - 715.7 = 104.7 kJ/mol

CSCC=CCBr + CCl (chloromethane) -> CSC (dimethyl sulfide) + ClCC=CCBr
Broken: S-C in CSCC=CCBr 246.4, C-Cl in CCl (chloromethane) 349.7
Formed: S-C in CSC (dimethyl sulfide) 304.5, C-Cl in ClCC=CCBr 285.9
ΔH = 596.1 - 590.4 = 5.7 kJ/mol

CSCC=CCC(C)=O + [H][H] (hydrogen) -> CC=CCSC + CC=O (acetaldehyde)
Broken: C-C in CSCC=CCC(C)=O 288.6, H-H in [H][H] (hydrogen) 435.4
Formed: C-H in CC=CCSC 364.2, C-H in CC=O (acetaldehyde) 372.9
ΔH = 724.0 - 737.1 = -13.1 kJ/mol